Calculated conformers of C/C=C/C(=O)Cc1cccs1 (isolated molecules, atoms numbered as in the SMILES, hydrogens last, from a machine-learned potential, ±0.4 kJ/mol):

conformer: shape | ΔE (kJ/mol)
1: C2-C3-C4-O5 -179°; C3-C4-C6-C7 -77°; C4-C6-C7-C8 -46° | 0.00
2: C2-C3-C4-O5 -1°; C3-C4-C6-C7 54°; C4-C6-C7-C8 -112° | 0.30
3: C2-C3-C4-O5 3°; C3-C4-C6-C7 -60°; C4-C6-C7-C8 -61° | 0.41
4: C2-C3-C4-O5 179°; C3-C4-C6-C7 78°; C4-C6-C7-C8 -125° | 1.22